Calculated conformers (isolated molecules, atoms numbered as in the SMILES, hydrogens last, ±0.1 kcal/mol)

CS(=O)(=O)C1=C[C@@H](C(N)=O)C1:

{"conformer": "1", "shape": "C1-S2-C5-C6 -112°; C6-C7-C8-N9 -107°; C7-C8-N9-H17 178°", "relative_energy_kcal_per_mol": 0.00}
{"conformer": "2", "shape": "C1-S2-C5-C6 115°; C6-C7-C8-N9 25°; C7-C8-N9-H17 171°", "relative_energy_kcal_per_mol": 0.15}
{"conformer": "3", "shape": "C1-S2-C5-C6 -6°; C6-C7-C8-N9 156°; C7-C8-N9-H17 -177°", "relative_energy_kcal_per_mol": 1.83}
{"conformer": "4", "shape": "C1-S2-C5-C6 110°; C6-C7-C8-N9 142°; C7-C8-N9-H17 -7°", "relative_energy_kcal_per_mol": 1.89}

CS(=O)(=O)C1=C[C@@H](CCO)C1:

{"conformer": "1", "shape": "C1-S2-C5-C6 115°; C6-C7-C8-C9 172°; C7-C8-C9-O10 62°; C8-C9-O10-H21 -179°", "relative_energy_kcal_per_mol": 0.00}
{"conformer": "2", "shape": "C1-S2-C5-C6 -116°; C6-C7-C8-C9 179°; C7-C8-C9-O10 -62°; C8-C9-O10-H21 -179°", "relative_energy_kcal_per_mol": 0.22}
{"conformer": "3", "shape": "C1-S2-C5-C6 -115°; C6-C7-C8-C9 -69°; C7-C8-C9-O10 -59°; C8-C9-O10-H21 -69°", "relative_energy_kcal_per_mol": 0.77}
{"conformer": "4", "shape": "C1-S2-C5-C6 116°; C6-C7-C8-C9 -71°; C7-C8-C9-O10 -177°; C8-C9-O10-H21 -62°", "relative_energy_kcal_per_mol": 1.09}
{"conformer": "5", "shape": "C1-S2-C5-C6 7°; C6-C7-C8-C9 39°; C7-C8-C9-O10 -75°; C8-C9-O10-H21 172°", "relative_energy_kcal_per_mol": 1.28}

CS(=O)(=O)C1=C[C@@H](CF)C1:

{"conformer": "1", "shape": "C1-S2-C5-C6 -112°; C6-C7-C8-F9 52°", "relative_energy_kcal_per_mol": 0.00}
{"conformer": "2", "shape": "C1-S2-C5-C6 115°; C6-C7-C8-F9 170°", "relative_energy_kcal_per_mol": 0.23}
{"conformer": "3", "shape": "C1-S2-C5-C6 2°; C6-C7-C8-F9 -69°", "relative_energy_kcal_per_mol": 0.86}
{"conformer": "4", "shape": "C1-S2-C5-C6 -5°; C6-C7-C8-F9 50°", "relative_energy_kcal_per_mol": 1.57}

19
CS(=O)(=O)C1=C[C@@H](CF)C1 conformer 1, 0.00 kcal/mol
C -1.900 0.785 -1.884
S -2.122 -0.297 -0.508
O -2.381 -1.614 -1.008
O -3.031 0.332 0.405
C -0.547 -0.313 0.240
C 0.358 -1.293 0.349
C 1.284 -0.447 1.202
C 2.655 -0.156 0.651
F 2.553 0.353 -0.636
C 0.223 0.697 1.063
H -1.170 0.351 -2.561
H -2.873 0.864 -2.363
H -1.579 1.758 -1.521
H 0.395 -2.307 -0.020
H 1.388 -0.811 2.226
H 3.168 0.589 1.259
H 3.261 -1.060 0.599
H 0.580 1.568 0.517
H -0.260 1.000 1.989

19
CS(=O)(=O)C1=C[C@@H](CF)C1 conformer 2, 0.23 kcal/mol
C -0.247 2.445 1.752
S 1.000 1.695 0.753
O 1.355 2.612 -0.289
O 1.999 1.158 1.629
C 0.171 0.351 0.010
C -0.122 0.121 -1.277
C -0.687 -1.258 -0.983
C 0.091 -2.391 -1.597
F -0.370 -3.596 -1.087
C -0.351 -0.975 0.519
H 0.238 3.277 2.258
H -0.604 1.720 2.478
H -1.049 2.802 1.111
H 0.021 0.696 -2.179
H -1.751 -1.372 -1.189
H 1.151 -2.308 -1.354
H -0.032 -2.420 -2.680
H 0.400 -1.637 0.947
H -1.215 -0.922 1.178

19
CS(=O)(=O)C1=C[C@@H](CF)C1 conformer 3, 0.86 kcal/mol
C 1.624 2.323 -0.718
S 1.516 1.322 0.730
O 1.184 2.161 1.843
O 2.678 0.486 0.794
C 0.145 0.296 0.405
C -0.701 0.140 -0.623
C -1.455 -0.983 0.062
C -1.339 -2.332 -0.595
F -2.013 -2.316 -1.808
C -0.475 -0.781 1.267
H 0.724 2.924 -0.807
H 2.491 2.960 -0.563
H 1.776 1.685 -1.584
H -0.815 0.613 -1.586
H -2.496 -0.757 0.291
H -0.295 -2.573 -0.798
H -1.781 -3.113 0.022
H 0.174 -1.628 1.484
H -0.941 -0.426 2.182

19
CS(=O)(=O)C1=C[C@@H](CF)C1 conformer 4, 1.57 kcal/mol
C -2.591 -1.278 0.444
S -1.541 -1.159 -0.969
O -0.944 -2.439 -1.205
O -2.266 -0.509 -2.021
C -0.286 -0.072 -0.435
C -0.077 0.654 0.671
C 1.206 1.256 0.130
C 2.474 1.003 0.901
F 2.609 -0.349 1.173
C 0.971 0.377 -1.144
H -3.409 -1.928 0.142
H -2.968 -0.290 0.694
H -2.036 -1.722 1.265
H -0.613 0.775 1.601
H 1.131 2.326 -0.073
H 2.467 1.531 1.854
H 3.345 1.312 0.324
H 1.708 -0.411 -1.281
H 0.818 0.924 -2.071

CS(=O)(=O)C1=C[C@@H](CN)C1:

{"conformer": "1", "shape": "C1-S2-C5-C6 -115°; C6-C7-C8-N9 51°; C7-C8-N9-H18 171°", "relative_energy_kcal_per_mol": 0.00}
{"conformer": "2", "shape": "C1-S2-C5-C6 -116°; C6-C7-C8-N9 170°; C7-C8-N9-H18 68°", "relative_energy_kcal_per_mol": 0.45}
{"conformer": "3", "shape": "C1-S2-C5-C6 116°; C6-C7-C8-N9 173°; C7-C8-N9-H18 175°", "relative_energy_kcal_per_mol": 0.49}
{"conformer": "4", "shape": "C1-S2-C5-C6 117°; C6-C7-C8-N9 170°; C7-C8-N9-H18 71°", "relative_energy_kcal_per_mol": 0.50}
{"conformer": "5", "shape": "C1-S2-C5-C6 -118°; C6-C7-C8-N9 -70°; C7-C8-N9-H18 -59°", "relative_energy_kcal_per_mol": 0.70}

CS(=O)(=O)C1=C[C@@H](N)C1:

{"conformer": "1", "shape": "C1-S2-C5-C6 -120°; C6-C7-N8-H15 41°", "relative_energy_kcal_per_mol": 0.00}
{"conformer": "2", "shape": "C1-S2-C5-C6 115°; C6-C7-N8-H15 44°", "relative_energy_kcal_per_mol": 0.01}
{"conformer": "3", "shape": "C1-S2-C5-C6 -1°; C6-C7-N8-H15 57°", "relative_energy_kcal_per_mol": 0.37}
{"conformer": "4", "shape": "C1-S2-C5-C6 -49°; C6-C7-N8-H15 -74°", "relative_energy_kcal_per_mol": 2.80}

18
CS(=O)(=O)C1=C[C@@H](N)C1 conformer 1, 0.00 kcal/mol
C -1.702 1.039 1.810
S -0.470 -0.218 1.948
O -1.127 -1.464 2.209
O 0.552 0.267 2.828
C 0.206 -0.295 0.343
C 0.264 -1.309 -0.529
C 1.168 -0.530 -1.482
N 0.746 -0.237 -2.833
C 1.049 0.661 -0.477
H -1.230 1.964 1.489
H -2.465 0.713 1.109
H -2.121 1.157 2.807
H -0.146 -2.309 -0.525
H 2.180 -0.933 -1.512
H -0.229 0.035 -2.850
H 0.840 -1.051 -3.426
H 0.510 1.510 -0.895
H 1.974 0.999 -0.015

18
CS(=O)(=O)C1=C[C@@H](N)C1 conformer 2, 0.01 kcal/mol
C -2.276 -1.324 -0.981
S -1.952 0.085 0.031
O -2.459 1.247 -0.637
O -2.370 -0.230 1.366
C -0.211 0.187 0.027
C 0.606 1.128 -0.464
C 1.856 0.401 0.033
N 2.735 1.027 0.995
C 0.884 -0.662 0.640
H -1.782 -2.191 -0.550
H -1.930 -1.125 -1.991
H -3.356 -1.462 -0.965
H 0.430 2.050 -0.998
H 2.458 -0.000 -0.782
H 2.196 1.468 1.730
H 3.293 1.748 0.558
H 0.989 -1.677 0.261
H 0.889 -0.672 1.728

18
CS(=O)(=O)C1=C[C@@H](N)C1 conformer 3, 0.37 kcal/mol
C -1.643 -1.928 1.168
S -0.237 -0.999 1.689
O 0.830 -1.911 1.979
O -0.659 -0.059 2.685
C 0.203 -0.106 0.258
C -0.281 -0.035 -0.990
C 0.822 0.892 -1.457
N 0.375 2.135 -2.036
C 1.361 0.839 0.027
H -1.957 -2.492 2.043
H -2.429 -1.244 0.860
H -1.353 -2.600 0.366
H -1.125 -0.477 -1.499
H 1.510 0.410 -2.150
H -0.206 2.646 -1.384
H 1.159 2.726 -2.277
H 1.277 1.789 0.550
H 2.352 0.414 0.171

18
CS(=O)(=O)C1=C[C@@H](N)C1 conformer 4, 2.80 kcal/mol
C 2.186 -0.533 1.559
S 1.619 -1.247 0.048
O 1.377 -2.640 0.283
O 2.499 -0.835 -1.006
C 0.089 -0.437 -0.227
C -0.982 -0.198 0.540
C -1.735 0.478 -0.588
N -2.022 1.884 -0.360
C -0.463 0.232 -1.464
H 1.475 -0.759 2.348
H 3.145 -1.003 1.767
H 2.304 0.538 1.422
H -1.233 -0.407 1.570
H -2.591 -0.112 -0.932
H -2.759 1.985 0.326
H -2.359 2.312 -1.213
H 0.047 1.151 -1.742
H -0.597 -0.409 -2.332

CS(=O)(=O)C1=CCC1:

{"conformer": "1", "shape": "C1-S2-C5-C6 1°", "relative_energy_kcal_per_mol": 0.00}
{"conformer": "2", "shape": "C1-S2-C5-C6 -50°", "relative_energy_kcal_per_mol": 0.96}

16
CS(=O)(=O)C1=CCC1 conformer 1, 0.00 kcal/mol
C -1.738 -1.617 -0.499
S -1.352 -0.421 0.739
O -1.101 -1.108 1.972
O -2.342 0.614 0.695
C 0.156 0.252 0.183
C 0.946 0.047 -0.880
C 1.956 1.084 -0.438
C 1.032 1.318 0.802
H -1.859 -1.119 -1.456
H -0.955 -2.370 -0.527
H -2.678 -2.063 -0.183
H 0.890 -0.611 -1.735
H 2.944 0.694 -0.200
H 2.054 1.944 -1.097
H 0.579 2.305 0.861
H 1.468 1.050 1.762

16
CS(=O)(=O)C1=CCC1 conformer 2, 0.96 kcal/mol
C -2.125 0.131 1.142
S -0.424 0.456 1.486
O -0.250 1.874 1.602
O -0.023 -0.411 2.555
C 0.393 -0.032 0.016
C 0.358 -1.135 -0.746
C 1.390 -0.600 -1.715
C 1.427 0.685 -0.823
H -2.441 0.741 0.301
H -2.250 -0.929 0.936
H -2.666 0.408 2.044
H -0.194 -2.062 -0.692
H 2.323 -1.160 -1.745
H 1.033 -0.435 -2.730
H 1.076 1.594 -1.305
H 2.374 0.875 -0.325